# Computed geometry (gas phase, Å, at the energy minimum)

33
C13H17NO2
H 3.3938 2.2528 2.4437
C -0.8862 -0.7496 0.1297
H -1.0194 1.0706 1.2342
H 3.2739 -0.1593 2.3322
H 1.0593 2.6634 1.5930
C 2.1598 -0.1785 0.4695
H 2.4725 -0.2235 -0.5723
N 1.4905 1.7527 1.6834
C -2.0751 -1.3786 -1.8882
H -3.9210 0.7383 -2.1832
H 4.2812 0.1983 0.9285
O -1.4007 1.9802 -0.7980
C -1.9492 1.0408 -1.3449
C -0.3159 0.2460 1.1095
H 0.8389 1.3685 -0.3109
H -2.6337 -1.1027 -2.7700
C -1.1389 -3.0840 -0.4967
H 3.2626 2.3910 0.6794
C -0.6841 -2.1074 0.3793
C 2.9449 1.8110 1.5556
H -3.2350 2.3724 -2.3705
H -2.1881 -3.4712 -2.3345
H 0.4632 0.2263 2.8331
H -2.6589 1.0330 -3.3748
C 3.2956 0.3428 1.3657
H -0.1713 -2.3867 1.2867
O -0.1023 -0.3958 2.3549
C -1.6126 -0.3788 -1.0231
H -0.9583 -4.1269 -0.2770
C -3.0163 1.3096 -2.3826
H 1.8471 -1.1772 0.7640
C -1.8301 -2.7206 -1.6447
C 1.0139 0.8430 0.6290
SMILES: CC(=O)c1ccccc1[C@@H](O)[C@@H]1CCCN1

37
C15H17N3O2
H 3.7318 4.2062 2.9637
H -0.0679 0.8461 -1.0828
C -0.5121 -1.6610 -0.5298
N 2.7152 0.8958 1.4357
O 0.8350 -1.2078 1.3965
H -1.1476 2.3921 0.0673
C 1.8873 1.9451 1.2776
H 1.6121 -0.6270 1.4617
H 1.6019 4.0650 1.7253
C 3.4187 3.2696 2.5205
O -2.4589 0.5236 -0.4979
C -1.1767 -3.6590 -2.3965
H 0.1169 3.6142 -0.1865
H -4.3556 -0.8607 -2.3587
H -4.8257 -0.0584 -0.8547
N 4.2587 2.2307 2.6755
H 1.5346 0.2426 -0.6348
C -2.0796 -2.6520 -2.0946
N 0.7459 1.7456 0.5827
C -1.7620 -1.6379 -1.1826
H 4.4876 0.2417 2.2243
H 0.7665 -4.4644 -1.9708
C 0.0556 -3.6790 -1.7556
C 3.8428 1.1046 2.1154
C -0.0726 -0.6220 0.4863
H -3.0423 -2.6468 -2.5842
H -0.4518 3.2317 1.4497
C -0.2316 2.8115 0.4695
H -0.9440 -0.2574 1.0308
H 1.3097 -2.7315 -0.2912
C 0.5658 0.5613 -0.2472
C -2.7710 -0.5675 -0.9432
H -1.4372 -4.4237 -3.1138
C 2.2283 3.1953 1.8374
H -4.5334 -1.8184 -0.8925
C 0.3723 -2.6975 -0.8255
C -4.2166 -0.8510 -1.2772
SMILES: CC(=O)c1ccccc1[C@@H](O)CN(C)c1ccncn1

30
C12H11N3O4
H 0.3446 4.1570 -0.5846
O 0.8758 -2.5925 -0.9857
C -0.3174 1.4414 -0.5648
C -2.0253 -0.2118 -0.1768
H -3.6633 -0.2464 -1.5577
N 0.0892 -3.6909 -1.4329
H 1.7344 -0.7185 0.4241
H 2.9524 -3.0241 2.7568
C 1.2057 3.5159 -0.7630
H -2.4167 -1.0276 0.4163
C -0.1118 -0.2051 1.4081
H -2.7820 1.6457 -2.9054
H 2.0861 3.9204 -0.2745
N -0.5508 -3.1390 0.5756
H 0.3645 0.5690 2.0018
C -1.0521 1.8960 -1.6648
C 0.4119 -2.3426 0.2274
H 1.3827 3.4867 -1.8385
C 0.9735 -1.2164 1.0245
H -0.6809 2.7267 -2.2466
C 1.6716 -1.7548 2.2608
C -0.8112 0.3642 0.1995
O 1.5005 -1.3588 3.3783
H -0.8444 -0.7106 2.0359
O 1.8307 1.5718 0.4302
O 2.5407 -2.7286 1.9350
C -2.7321 0.2311 -1.2880
C 0.9729 2.1199 -0.2378
N -0.7071 -3.9677 -0.5128
C -2.2420 1.2898 -2.0402
SMILES: CC(=O)c1ccccc1C[C@@H](C(=O)O)c1nnno1

36
C15H15F3N2O
H 1.4517 -1.5396 0.6716
N -0.4998 0.5138 -3.4087
H -1.0001 0.4786 -1.4441
C 0.3004 -0.1800 -5.6049
C 0.9329 -0.4776 4.4215
C -0.6607 -1.5740 0.3031
C 0.9771 -0.9590 3.1201
H 0.4318 1.1991 5.6722
H -1.2369 3.7480 2.1436
C 0.4653 0.8074 4.6661
H 0.3988 -2.6299 -3.8818
H -1.4970 -2.8780 -1.1787
H -0.6618 3.9694 0.4859
H 1.3641 -1.9526 2.9329
C -0.4553 3.4798 1.4321
F -0.7896 0.0339 -6.3520
O -0.8785 1.5411 0.1548
H -0.8652 -2.3150 1.0782
F 0.9470 -1.2228 -6.1448
H 0.8502 -0.0786 -0.0907
C -0.0360 -0.4605 -4.1807
C -0.3984 -1.4033 -2.2273
C 0.6240 -0.8263 0.6660
C 0.0554 -1.6854 -3.5012
H 0.4952 3.8211 1.8377
C -0.4518 1.9889 1.2052
N -0.7213 -0.0886 -2.2330
C 0.0492 1.5894 3.6002
C -0.5837 -2.2957 -1.0399
H 1.2726 -1.0992 5.2379
H -0.3060 2.5909 3.7929
F 1.0826 0.8921 -5.7437
C 0.0615 1.1014 2.2876
H 0.2394 -3.0125 -1.0246
H -1.5000 -0.8774 0.3132
C 0.5425 -0.1988 2.0331
SMILES: CC(=O)c1ccccc1CCCc1cc(C(F)(F)F)n[nH]1

39
C11H15BN5O5PS
H -2.1632 2.8803 -3.3058
N -0.1447 0.8457 1.1623
C -1.2242 0.5273 -1.0392
P -1.3040 -0.0456 2.1490
H -3.3386 -1.2328 -0.5890
H -1.1634 4.3628 -1.5843
C -1.2449 -0.9641 -0.8876
N 2.8060 -2.2078 -0.0607
O 1.6815 0.7100 2.8265
C -1.1811 3.2923 -1.4396
B 3.1482 -1.8066 -2.4932
N 2.4127 -0.1495 -0.7884
C -1.7831 1.0930 -2.1864
O 1.9209 2.2332 0.8819
O -0.2504 -1.5766 -0.5510
C 2.1701 -0.2754 0.5013
C -0.6542 1.3721 -0.0762
O 3.4891 -3.0845 -2.7109
H -2.4308 -2.7262 -0.9634
S 1.4575 1.0205 1.4589
H -2.8092 -1.5478 -2.2355
C -2.5396 -1.6696 -1.1867
C -0.4103 -1.5248 2.7232
H 3.4675 -3.6154 -1.9103
H -1.7196 1.9402 3.4605
N 2.4053 -1.5258 0.9697
C -0.6555 2.7498 -0.2744
C -1.7448 2.4638 -2.4012
H -0.1850 -2.1730 1.8791
H -2.0129 0.4592 4.3748
O 3.0991 -0.8921 -3.4717
H -2.2315 0.4506 -2.9309
H -0.2339 3.3861 0.4878
N 2.8037 -1.3794 -1.1036
H 2.8377 -0.0252 -3.1482
C -1.3280 0.9482 3.6801
H -0.3427 1.0285 4.1325
H 0.5023 -1.2957 3.2663
H -1.1063 -2.0459 3.3838
SMILES: CC(=O)c1ccccc1N(P(C)C)S(=O)(=O)c1nnn(B(O)O)n1

20
C8H9NO2
H -0.0598 -0.2704 -3.3483
C -0.6186 -0.7385 0.4736
C 0.1989 0.3173 0.0013
H 2.5453 1.9722 -0.2492
N -0.9113 -0.8519 1.8235
C 1.7258 2.3588 0.3554
H -1.4467 -2.1502 -2.4962
H 0.9896 1.2674 -1.7510
C 0.3723 0.4620 -1.3826
H -1.7913 -2.4400 -0.0797
C -0.9911 -1.4540 -1.8059
H -2.1515 -2.0456 2.5855
C 0.9034 1.2290 0.9272
C -1.1938 -1.6224 -0.4483
H 2.1274 2.9351 1.1824
O -1.2741 -2.1615 2.2130
H -0.1815 -0.4910 2.4247
H 1.1174 3.0015 -0.2796
O 0.8522 1.0855 2.1420
C -0.2126 -0.4033 -2.2878
SMILES: CC(=O)c1ccccc1NO